## Calculated conformers (isolated molecules, atoms numbered as in the SMILES, hydrogens last, machine-learned potential, ±0.1 kcal/mol)

### c1cc(S[C@@H]2OCS[C@@H]3NCCC[C@@H]32)c2n[nH]nc2c1

{"conformer": "1", "shape": "C2-C3-S4-C5 -134°; C3-S4-C5-O6 173°; S4 on C5 equatorial; N10 on C9 equatorial; C13 on C14 axial; S8 on C9 axial; C5 on C14 equatorial", "delta_e_kcal_per_mol": 0.00}
{"conformer": "2", "shape": "C2-C3-S4-C5 125°; C3-S4-C5-O6 -63°", "delta_e_kcal_per_mol": 2.52}
{"conformer": "3", "shape": "C2-C3-S4-C5 132°; C3-S4-C5-O6 -62°", "delta_e_kcal_per_mol": 2.97}
{"conformer": "4", "shape": "C2-C3-S4-C5 127°; C3-S4-C5-O6 -68°", "delta_e_kcal_per_mol": 2.98}
{"conformer": "5", "shape": "C2-C3-S4-C5 109°; C3-S4-C5-O6 16°; S4 on C5 equatorial; N10 on C9 equatorial; C13 on C14 axial; S8 on C9 axial; C5 on C14 equatorial", "delta_e_kcal_per_mol": 4.10}

### c1cc(S[C@@H]2OCS[C@@H]3NCCC[C@H]32)c2n[nH]nc2c1

{"conformer": "1", "shape": "C2-C3-S4-C5 134°; C3-S4-C5-O6 -55°; S4 on C5 equatorial; N10 on C9 equatorial; C13 on C14 equatorial; S8 on C9 equatorial; C5 on C14 equatorial", "delta_e_kcal_per_mol": 0.00}
{"conformer": "2", "shape": "C2-C3-S4-C5 -78°; C3-S4-C5-O6 68°; S4 on C5 equatorial; N10 on C9 equatorial; C13 on C14 equatorial; S8 on C9 equatorial; C5 on C14 equatorial", "delta_e_kcal_per_mol": 0.28}
{"conformer": "3", "shape": "C2-C3-S4-C5 128°; C3-S4-C5-O6 -63°", "delta_e_kcal_per_mol": 1.88}
{"conformer": "4", "shape": "C2-C3-S4-C5 -137°; C3-S4-C5-O6 -149°; S4 on C5 equatorial; N10 on C9 equatorial; C13 on C14 equatorial; S8 on C9 equatorial; C5 on C14 equatorial", "delta_e_kcal_per_mol": 2.05}